## Bonds broken and formed (computed, gas phase, 298.15 K, bond dissociation enthalpies in kcal/mol, ±0.4 kcal/mol)

CSC(=O)C1CO1 + hydrogen, [H][H] → methane, C + O=C(S)C1CO1
Broken: C-S in CSC(=O)C1CO1 77.5, H-H in hydrogen, [H][H] 104.1
Formed: C-H in methane, C 104.7, S-H in O=C(S)C1CO1 88.7
ΔH = 181.6 - 193.4 = -11.8 kcal/mol